# Proton affinities, computed (isolated molecules, 298.15 K, ±2 kJ/mol)

## CC(=O)C(C=O)Cc1ccc(N)cc1

ion formed: atom | proton affinity (kJ/mol)
CC(=O)C(C=O)Cc1ccc([NH3+])cc1: N | 885
CC(=[OH+])C(C=O)Cc1ccc(N)cc1: O | 877

## COCNC(=O)C(N)C(F)(F)F

COCNC(=[OH+])C(N)C(F)(F)F: O | 886
COCNC(=O)C([NH3+])C(F)(F)F: N | 880